## Calculated electron affinities of radicals (gas phase, 298.15 K, machine-learned potential, ±1.9 kJ/mol)

radical,anion,electron affinity (kJ/mol)
[NH]C(O)C(=O)OCO,[NH-]C(O)C(=O)OCO,192
N[C](O)C(=O)OCO,N[C-](O)C(=O)OCO,112
NC([O])C(=O)OCO,NC([O-])C(=O)OCO,266
[NH]C(=O)CC(O)=CBr,[NH-]C(=O)CC(O)=CBr,371
NC(=O)[CH]C(O)=CBr,NC(=O)[CH-]C(O)=CBr,206
NC(=O)CC([O])=CBr,NC(=O)CC([O-])=CBr,268
[O]B(O)N=CC=CF,[O-]B(O)N=CC=CF,307